## Reaction enthalpies from bond strengths, calculated (isolated molecules, 298.15 K, bond dissociation enthalpies in kcal/mol, machine-learned potential, ±0.6 kcal/mol)

CP(C)C(Cl)Cl + hydrogen chloride (Cl) → chlorine (ClCl) + CP(C)CCl
Broken: Cl-C in CP(C)C(Cl)Cl 75.4, Cl-H in hydrogen chloride (Cl) 103.0
Formed: Cl-Cl in chlorine (ClCl) 57.8, C-H in CP(C)CCl 95.1
ΔH = 178.4 - 152.9 = 25.5 kcal/mol

CC(=O)c1ncccc1C(C)(C)C + water (O) → acetic acid (CC(=O)O) + 3-tert-butylpyridine (CC(C)(C)c1cccnc1)
Broken: C-C in CC(=O)c1ncccc1C(C)(C)C 85.2, O-H in water (O) 118.6
Formed: C-O in acetic acid (CC(=O)O) 109.3, C-H in 3-tert-butylpyridine (CC(C)(C)c1cccnc1) 105.3
ΔH = 203.8 - 214.6 = -10.8 kcal/mol

CSC1OC1OC(C)=O + hydrogen bromide (Br) → CC(=O)OBr + methylthiooxirane (CSC1CO1)
Broken: O-C in CSC1OC1OC(C)=O 95.2, Br-H in hydrogen bromide (Br) 87.2
Formed: O-Br in CC(=O)OBr 42.5, C-H in methylthiooxirane (CSC1CO1) 103.4
ΔH = 182.4 - 145.9 = 36.5 kcal/mol

CCc1c[nH]c2cc(O)ccc12 + chloromethane (CCl) → ethane (CC) + Oc1ccc2c(CCl)c[nH]c2c1
Broken: C-C in CCc1c[nH]c2cc(O)ccc12 76.5, C-Cl in chloromethane (CCl) 83.6
Formed: C-C in ethane (CC) 90.0, C-Cl in Oc1ccc2c(CCl)c[nH]c2c1 71.6
ΔH = 160.1 - 161.6 = -1.5 kcal/mol

Cc1ccc(C2C=C2c2ccc(C#N)cc2)cc1 + hydrogen bromide (Br) → Cc1ccc(Br)cc1 + N#Cc1ccc(C2=CC2)cc1
Broken: C-C in Cc1ccc(C2C=C2c2ccc(C#N)cc2)cc1 99.2, Br-H in hydrogen bromide (Br) 87.2
Formed: C-Br in Cc1ccc(Br)cc1 82.4, C-H in N#Cc1ccc(C2=CC2)cc1 92.9
ΔH = 186.4 - 175.3 = 11.1 kcal/mol

CC(=O)C1CCN(C)C(=O)C1 + hydrogen chloride (Cl) → chloromethane (CCl) + CC(=O)C1CCNC(=O)C1
Broken: C-N in CC(=O)C1CCN(C)C(=O)C1 92.2, Cl-H in hydrogen chloride (Cl) 103.0
Formed: C-Cl in chloromethane (CCl) 83.6, N-H in CC(=O)C1CCNC(=O)C1 107.6
ΔH = 195.2 - 191.2 = 4.0 kcal/mol